**Conformers of CC[C@@H]1CC[C@@H](OC)[C@](N(O)C(=O)O)(C(F)(F)F)C1 (calculated, gas phase, atoms numbered as in the SMILES, hydrogens last, machine-learned potential, ±0.4 kJ/mol)**

conformer	shape	ΔE (kJ/mol)
1	C1-C2-C3-C4 -62°; C5-C6-O7-C8 -77°; C6-C9-N10-O11 155°; C9-N10-O11-H34 151°; C9-N10-C12-O13 -147°; C2 on C3 equatorial; O7 on C6 equatorial; N10 on C9 axial; C15 on C9 equatorial; hydrogen bond O11-H···O13 1.77 Å; hydrogen bond O14-H···O7 1.59 Å	0.0
2	C1-C2-C3-C4 -60°; C5-C6-O7-C8 -79°; C6-C9-N10-O11 114°; C9-N10-O11-H34 -149°; C9-N10-C12-O13 150°; hydrogen bond O11-H···O13 1.85 Å	27.6
3	C1-C2-C3-C4 -74°; C5-C6-O7-C8 -88°; C6-C9-N10-O11 147°; C9-N10-O11-H34 136°; C9-N10-C12-O13 -134°; hydrogen bond O11-H···O13 1.76 Å; hydrogen bond O14-H···O7 1.57 Å	29.9
4	C1-C2-C3-C4 -81°; C5-C6-O7-C8 -95°; C6-C9-N10-O11 -41°; C9-N10-O11-H34 -154°; C9-N10-C12-O13 155°; C2 on C3 axial; O7 on C6 axial; N10 on C9 equatorial; C15 on C9 axial; hydrogen bond O11-H···O13 1.86 Å	36.6